Computed positions (Å), relaxed molecules. Atoms in the order of the SMILES, hydrogens last

atom x y z
C1 -1.744 2.019 -1.612
C2 -1.110 1.122 -1.112
N3 -0.442 0.106 -0.541
C4 0.882 -0.202 -0.914
C5 1.529 -0.861 0.048
C6 0.596 -1.086 1.214
C7 -0.542 -0.099 0.917
H8 -2.303 2.796 -2.067
H9 1.218 0.080 -1.899
H10 2.527 -1.254 -0.034
H11 0.234 -2.117 1.218
H12 1.053 -0.891 2.182
H13 -1.528 -0.468 1.179
H14 -0.368 0.855 1.421

Bonds of each atom but hydrogen, with their lengths:
C1: C2 1.207, H8 1.060
C2: C1 1.207, N3 1.343
N3: C2 1.343, C4 1.410, C7 1.476
C4: N3 1.410, C5 1.334, H9 1.078
C5: C4 1.334, C6 1.510, H10 1.076
C6: C5 1.510, C7 1.535, H11 1.093, H12 1.088
C7: N3 1.476, C6 1.535, H13 1.085, H14 1.093

Double bond: C4=C5
Triple bond: C1#C2

SMILES: C#CN1C=CCC1

atom x y z
C1 0.277 -0.214 -2.278
C2 0.179 -0.676 -1.170
C3 0.044 -1.178 0.196
C4 -0.456 -0.097 1.151
N5 0.517 0.996 1.296
N6 0.373 1.926 0.497
N7 0.338 2.850 -0.160
H8 0.368 0.191 -3.255
H9 -0.653 -2.017 0.213
H10 1.009 -1.544 0.548
H11 -0.576 -0.521 2.145
H12 -1.421 0.285 0.817

Bonds of each atom but hydrogen, with their lengths:
C1: C2 1.204, H8 1.062
C2: C1 1.204, C3 1.462
C3: C2 1.462, C4 1.527, H9 1.091, H10 1.090
C4: C3 1.527, N5 1.471, H11 1.087, H12 1.090
N5: C4 1.471, N6 1.235
N6: N5 1.235, N7 1.134
N7: N6 1.134

Double bonds: N5=N6, N6=N7
Triple bond: C1#C2

SMILES: C#CCCN=[N+]=[N-]

atom x y z
C1 1.061 -1.851 0.781
P2 0.645 -0.546 2.001
C3 2.223 -0.489 2.941
C4 0.909 0.917 0.951
C5 0.236 2.218 1.290
C6 -0.231 1.445 0.091
C7 -1.544 0.771 0.123
C8 -2.216 0.298 -0.929
C9 -1.764 0.358 -2.354
C10 -1.251 -0.969 -2.857
O11 -1.032 -1.948 -2.195
O12 -1.041 -0.934 -4.191
H13 0.282 -1.901 0.021
H14 2.022 -1.657 0.299
H15 1.109 -2.816 1.285
H16 2.213 0.364 3.618
H17 3.087 -0.409 2.278
H18 2.320 -1.395 3.540
H19 1.891 0.995 0.493
H20 0.784 3.133 1.126
H21 -0.421 2.222 2.149
H22 0.084 1.833 -0.868
H23 -1.977 0.627 1.106
H24 -3.158 -0.206 -0.751
H25 -0.960 1.078 -2.502
H26 -2.572 0.666 -3.018
H27 -0.699 -1.804 -4.431

Bonds of each atom but hydrogen, with their lengths:
C1: P2 1.834, H13 1.089, H14 1.092, H15 1.090
P2: C1 1.834, C3 1.838, C4 1.820
C3: P2 1.838, H16 1.089, H17 1.092, H18 1.090
C4: P2 1.820, C5 1.503, C6 1.522, H19 1.086
C5: C4 1.503, C6 1.501, H20 1.079, H21 1.081
C6: C4 1.522, C5 1.501, C7 1.476, H22 1.081
C7: C6 1.476, C8 1.335, H23 1.084
C8: C7 1.335, C9 1.496, H24 1.083
C9: C8 1.496, C10 1.509, H25 1.089, H26 1.090
C10: C9 1.509, O11 1.202, O12 1.351
O11: C10 1.202
O12: C10 1.351, H27 0.965

Double bonds: C7=C8, C10=O11

C7=C8 Z: C6 and C9 on the same side

SMILES: CP(C)[C@@H]1C[C@@H]1/C=C\CC(=O)O

atom x y z
C1 -2.146 3.324 -0.066
C2 -1.079 2.616 0.328
C3 -0.932 1.218 -0.036
C4 0.065 0.371 0.300
C5 1.189 0.861 1.135
O6 1.705 1.949 1.050
C7 1.729 -0.099 2.230
F8 2.498 0.543 3.088
F9 0.722 -0.658 2.910
F10 2.449 -1.086 1.685
C11 0.072 -1.067 -0.129
C12 -0.981 -1.587 -1.131
C13 0.110 -2.510 -1.715
C14 1.166 -1.555 -1.119
H15 -2.922 2.877 -0.674
H16 -2.261 4.362 0.206
H17 -0.307 3.084 0.918
H18 -1.752 0.807 -0.614
H19 0.080 -1.722 0.744
H20 -1.889 -2.032 -0.731
H21 -1.245 -0.817 -1.856
H22 0.124 -3.473 -1.209
H23 0.116 -2.667 -2.789
H24 1.417 -0.762 -1.824
H25 2.075 -1.978 -0.704

Bonds of each atom but hydrogen, with their lengths:
C1: C2 1.340, H15 1.082, H16 1.079
C2: C1 1.340, C3 1.452, H17 1.078
C3: C2 1.452, C4 1.351, H18 1.084
C4: C3 1.351, C5 1.483, C11 1.501
C5: C4 1.483, O6 1.207, C7 1.553
O6: C5 1.207
C7: C5 1.553, F8 1.319, F9 1.338, F10 1.338
F8: C7 1.319
F9: C7 1.338
F10: C7 1.338
C11: C4 1.501, C12 1.544, C14 1.554, H19 1.091
C12: C11 1.544, C13 1.544, H20 1.087, H21 1.090
C13: C12 1.544, C14 1.543, H22 1.088, H23 1.085
C14: C11 1.554, C13 1.543, H24 1.090, H25 1.085

Double bonds: C1=C2, C3=C4, C5=O6

C3=C4 Z: C2 and C5 on the same side

SMILES: C=C/C=C(\C(=O)C(F)(F)F)C1CCC1

atom x y z
C1 0.079 2.251 -1.183
Si2 -0.691 0.594 -1.582
C3 -1.420 0.625 -3.293
C4 -1.993 0.161 -0.318
C5 0.664 -0.740 -1.508
S6 0.534 -2.061 -2.453
C7 1.798 -0.607 -0.517
C8 1.263 -0.709 0.896
C9 0.613 -1.874 1.309
C10 0.087 -1.984 2.589
C11 0.217 -0.909 3.451
F12 -0.294 -1.006 4.689
C13 0.856 0.258 3.082
C14 1.379 0.347 1.795
H15 0.463 2.281 -0.163
H16 -0.667 3.042 -1.276
H17 0.897 2.487 -1.864
H18 -2.179 1.407 -3.361
H19 -0.657 0.824 -4.046
H20 -1.885 -0.330 -3.535
H21 -1.587 0.168 0.695
H22 -2.815 0.879 -0.362
H23 -2.400 -0.831 -0.513
H24 2.539 -1.385 -0.705
H25 2.275 0.367 -0.644
H26 0.512 -2.700 0.617
H27 -0.418 -2.880 2.920
H28 0.940 1.070 3.787
H29 1.888 1.253 1.493

Bonds of each atom but hydrogen, with their lengths:
C1: Si2 1.870, H15 1.090, H16 1.091, H17 1.090
Si2: C1 1.870, C3 1.860, C4 1.866, C5 1.903
C3: Si2 1.860, H18 1.092, H19 1.090, H20 1.089
C4: Si2 1.866, H21 1.091, H22 1.092, H23 1.090
C5: Si2 1.903, S6 1.629, C7 1.512
S6: C5 1.629
C7: C5 1.512, C8 1.514, H24 1.091, H25 1.092
C8: C7 1.514, C9 1.397, C14 1.392
C9: C8 1.397, C10 1.388, H26 1.082
C10: C9 1.388, C11 1.384, H27 1.080
C11: C10 1.384, F12 1.343, C13 1.381
F12: C11 1.343
C13: C11 1.381, C14 1.392, H28 1.079
C14: C8 1.392, C13 1.392, H29 1.082

Double bond: C5=S6
Aromatic bonds: C8:C9, C8:C14, C9:C10, C10:C11, C11:C13, C13:C14

SMILES: C[Si](C)(C)C(=S)Cc1ccc(F)cc1

atom x y z
C1 1.503 0.057 3.162
C2 0.186 0.322 2.504
O3 -0.548 1.245 2.724
O4 -0.082 -0.632 1.572
C5 -1.268 -0.420 0.841
C6 -1.663 -1.598 -0.069
O7 -1.843 -2.776 0.072
N8 -1.741 -0.753 -1.146
C9 -1.161 0.415 -0.466
P10 0.554 0.954 -0.923
C11 1.330 -0.659 -1.325
C12 0.181 1.537 -2.625
H13 1.597 -0.995 3.414
H14 2.294 0.310 2.457
H15 1.597 0.678 4.046
H16 -2.073 -0.090 1.494
H17 -1.929 -0.946 -2.115
H18 -1.809 1.292 -0.482
H19 0.742 -1.240 -2.034
H20 2.311 -0.464 -1.757
H21 1.467 -1.241 -0.416
H22 1.117 1.789 -3.125
H23 -0.333 0.781 -3.222
H24 -0.428 2.438 -2.583

Bonds of each atom but hydrogen, with their lengths:
C1: C2 1.496, H13 1.086, H14 1.089, H15 1.084
C2: C1 1.496, O3 1.200, O4 1.360
O3: C2 1.200
O4: C2 1.360, C5 1.409
C5: O4 1.409, C6 1.540, C9 1.555, H16 1.088
C6: C5 1.540, O7 1.200, N8 1.371
O7: C6 1.200
N8: C6 1.371, C9 1.471, H17 1.006
C9: C5 1.555, N8 1.471, P10 1.855, H18 1.091
P10: C9 1.855, C11 1.835, C12 1.837
C11: P10 1.835, H19 1.089, H20 1.089, H21 1.088
C12: P10 1.837, H22 1.091, H23 1.092, H24 1.088

Double bonds: C2=O3, C6=O7

SMILES: CC(=O)O[C@@H]1C(=O)N[C@@H]1P(C)C

atom x y z
C1 -1.429 -1.911 0.081
O2 -0.431 -0.947 0.343
C3 -0.638 0.229 -0.399
C4 0.497 1.170 -0.069
N5 0.587 1.414 1.315
N6 1.783 0.543 -0.674
O7 1.778 0.375 -1.883
O8 2.706 0.286 0.075
H9 -2.420 -1.524 0.333
H10 -1.211 -2.776 0.696
H11 -1.420 -2.202 -0.973
H12 -1.577 0.712 -0.111
H13 -0.649 0.021 -1.471
H14 0.396 2.092 -0.637
H15 1.394 1.972 1.552
H16 0.635 0.542 1.823

Bonds of each atom but hydrogen, with their lengths:
C1: O2 1.412, H9 1.093, H10 1.084, H11 1.093
O2: C1 1.412, C3 1.406
C3: O2 1.406, C4 1.511, H12 1.095, H13 1.092
C4: C3 1.511, N5 1.408, N6 1.553, H14 1.088
N5: C4 1.408, H15 1.009, H16 1.010
N6: C4 1.553, O7 1.221, O8 1.216
O7: N6 1.221
O8: N6 1.216

Double bond: N6=O7

C4 [C@@H]: H14, N5, N6 clockwise seen from C3

SMILES: COC[C@@H](N)[N+](=O)[O-]

atom x y z
O1 0.226 -2.089 6.026
C2 0.560 -0.935 5.920
O3 0.930 -0.187 6.984
C4 0.623 -0.160 4.672
C5 0.290 -0.732 3.502
C6 0.320 -0.040 2.240
C7 -0.024 -0.625 1.072
C8 -0.003 0.058 -0.196
C9 -0.347 -0.538 -1.355
C10 -0.359 0.075 -2.680
C11 0.006 1.408 -2.909
C12 -0.019 1.948 -4.184
C13 -0.415 1.154 -5.255
Cl14 -0.446 1.829 -6.847
C15 -0.782 -0.169 -5.062
C16 -0.752 -0.696 -3.778
H17 0.862 -0.766 7.754
H18 0.939 0.871 4.737
H19 -0.020 -1.770 3.512
H20 0.633 0.998 2.242
H21 -0.336 -1.664 1.075
H22 0.304 1.098 -0.183
H23 -0.648 -1.580 -1.319
H24 0.317 2.036 -2.086
H25 0.264 2.976 -4.355
H26 -1.087 -0.773 -5.904
H27 -1.038 -1.729 -3.623

Bonds of each atom but hydrogen, with their lengths:
O1: C2 1.206
C2: O1 1.206, O3 1.352, C4 1.470
O3: C2 1.352, H17 0.966
C4: C2 1.470, C5 1.344, H18 1.080
C5: C4 1.344, C6 1.440, H19 1.083
C6: C5 1.440, C7 1.351, H20 1.084
C7: C6 1.351, C8 1.440, H21 1.085
C8: C7 1.440, C9 1.348, H22 1.084
C9: C8 1.348, C10 1.460, H23 1.085
C10: C9 1.460, C11 1.401, C16 1.398
C11: C10 1.401, C12 1.385, H24 1.081
C12: C11 1.385, C13 1.391, H25 1.080
C13: C12 1.391, Cl14 1.729, C15 1.386
Cl14: C13 1.729
C15: C13 1.386, C16 1.388, H26 1.080
C16: C10 1.398, C15 1.388, H27 1.083

Double bonds: O1=C2, C4=C5, C6=C7, C8=C9
Aromatic bonds: C10:C11, C10:C16, C11:C12, C12:C13, C13:C15, C15:C16

C4=C5 E: C2 and C6 on opposite sides
C6=C7 E: C5 and C8 on opposite sides
C8=C9 E: C7 and C10 on opposite sides

SMILES: O=C(O)/C=C/C=C/C=C/c1ccc(Cl)cc1